# Calculated enthalpies of isomers (gas phase, 298.15 K)

## C7H12O4 (±0.2 kcal/mol)

isomer                    enthalpy above the lowest of these (kcal/mol)
COC(=O)/C=C\[C@@H](O)CCO  0.0
COC(=O)/C=C/[C@@H](O)CCO  0.0

## C14H22N4O3SSi (±0.3 kcal/mol)

isomer                                                enthalpy above the lowest of these (kcal/mol)
C[Si](C)(C)c1n[nH]c2c(/C(=C\N)CCO)c(S(N)(=O)=O)ccc12  0.0
C[Si](C)(C)c1n[nH]c2c(/C(=C/N)CCO)c(S(N)(=O)=O)ccc12  0.5

## C10H14BNO3 (±0.2 kcal/mol)

isomer                    enthalpy above the lowest of these (kcal/mol)
CN(/C=C\Oc1ccccc1)CB(O)O  0.0
CN(/C=C/Oc1ccccc1)CB(O)O  2.4

## C6H14NOPS (±0.5 kcal/mol)

isomer             enthalpy above the lowest of these (kcal/mol)
CC(=O)NCSCP(C)C    0.0
CP(C)CC(=O)SCCN    7.1
CSCN(C=O)CP(C)C    11.4
CO/C(CS)=N/CP(C)C  26.8

## C6H6N4O (±0.2 kcal/mol)

isomer               enthalpy above the lowest of these (kcal/mol)
CO/C=C\n1cc(C#N)nn1  0.0
CO/C=C/n1cc(C#N)nn1  1.8

## C17H35FN2O2SSi (±0.3 kcal/mol)

isomer                                                                       enthalpy above the lowest of these (kcal/mol)
CC(C)[C@@H](N)[C@@H](C)[C@@H]1[C@H](C(N)=O)[C@@H](SCF)CCO[C@H]1[Si](C)(C)C   0.0
CC(C)[C@@H](N)[C@@H](C)[C@@H]1[C@@H](C(N)=O)[C@@H](SCF)CCO[C@H]1[Si](C)(C)C  1.0
CC(C)[C@@H](N)[C@@H](C)[C@@H]1[C@H](C(N)=O)[C@H](SCF)CCO[C@@H]1[Si](C)(C)C   2.9
CC(C)[C@@H](N)[C@@H](C)[C@H]1[C@@H](C(N)=O)[C@@H](SCF)CCO[C@H]1[Si](C)(C)C   5.5

## C5H13N3O (±0.4 kcal/mol)

isomer               enthalpy above the lowest of these (kcal/mol)
CC[C@@H](N)C(=O)NCN  0.0
CCNC(=O)[C@@H](N)CN  0.6

## C13H16O (±0.2 kcal/mol)

isomer                             enthalpy above the lowest of these (kcal/mol)
Cc1ccc(/C=C/[C@@H]2C[C@@H]2CO)cc1  0.0
Cc1ccc(/C=C\[C@@H]2C[C@@H]2CO)cc1  1.0
Cc1ccc(/C=C/[C@@H]2C[C@H]2CO)cc1   1.0
Cc1ccc(/C=C\[C@@H]2C[C@H]2CO)cc1   1.4